## Reaction thermochemistry, calculated (isolated molecules, 298.15 K, machine-learned potential, ±0.03 eV)

| reaction | type | reaction enthalpy (eV) | ΔG (eV) |
| --- | --- | --- | --- |
| C=CCCCCSC + hydrogen bromide, Br = CSCCCCCCBr | addition of hydrogen bromide to the C=C bond | -0.704 | -0.230 |
| c1ccc2c(c1)NCS2 + hydrogen peroxide, OO = O=S1CNc2ccccc21 + water, O | oxidation of the sulfur atom with hydrogen peroxide | -2.133 | -2.081 |
| COC(C)(C=O)OC + methylamine, CN = CN=CC(C)(OC)OC + water, O | imine formation with methylamine | -0.260 | -0.191 |
| CC(C)CC(C)CCO = C=CC(C)CC(C)C + water, O | loss of water | 0.312 | -0.179 |